# Reaction thermochemistry, computed (isolated molecules, 298.15 K, ±2 kJ/mol)

reaction: type | ΔH (kJ/mol) | Gibbs energy of reaction (kJ/mol) | log10 K
O=C(O)C1C2CC21 + [H][H] (hydrogen) → O=C(O)CC1CC1 (carboxymethylcyclopropane): opening of the four-membered ring with hydrogen | -190.1 | -157.0 | 27.5
O=C(O)C1C2CC21 + ClCl (chlorine) → O=C(O)C1C2C(Cl)C12 + Cl (hydrogen chloride): chlorination of a saturated carbon | -125.4 | -123.4 | 21.6